# Calculated reaction enthalpies from bond strengths (isolated molecules, 298.15 K, bond dissociation enthalpies in kcal/mol, from a machine-learned potential, ±0.6 kcal/mol)

CS(=O)(=O)c1ccc2nc(C=O)[nH]c2c1 + CCl (chloromethane) -> CC(=O)c1nc2ccc(S(C)(=O)=O)cc2[nH]1 + Cl (hydrogen chloride): ΔH -16.2 kcal/mol
  broken: C-H in CS(=O)(=O)c1ccc2nc(C=O)[nH]c2c1 94.9, C-Cl in CCl (chloromethane) 83.6
  formed: C-C in CC(=O)c1nc2ccc(S(C)(=O)=O)cc2[nH]1 91.7, H-Cl in Cl (hydrogen chloride) 103.0